Bonds broken and formed (computed, gas phase, 298.15 K, bond dissociation enthalpies in kcal/mol, machine-learned potential, ±0.5 kcal/mol)

NCCNC(=O)CC1CO1 + hydrogen chloride (Cl) → O=C(Cl)CC1CO1 + NCCN; broken C-N in NCCNC(=O)CC1CO1 99.7, Cl-H in hydrogen chloride (Cl) 103.0; formed C-Cl in O=C(Cl)CC1CO1 84.3, N-H in NCCN 99.4; ΔH 202.7 - 183.7 = 19.0 kcal/mol

NCCNC(=O)CC=O + hydrogen peroxide (OO) → NCCNC(=O)CO + formic acid (O=CO); broken C-C in NCCNC(=O)CC=O 79.6, O-O in hydrogen peroxide (OO) 50.1; formed C-O in NCCNC(=O)CO 92.5, C-O in formic acid (O=CO) 109.2; ΔH 129.7 - 201.7 = -72.0 kcal/mol

NCCNC(=O)CCl + hydrogen sulfide (S) → NCCNC(=O)C(S)Cl + hydrogen ([H][H]); broken C-H in NCCNC(=O)CCl 93.3, S-H in hydrogen sulfide (S) 90.9; formed C-S in NCCNC(=O)C(S)Cl 64.8, H-H in hydrogen ([H][H]) 104.1; ΔH 184.2 - 168.9 = 15.3 kcal/mol

NCCNC(=O)CN + hydrogen fluoride (F) → NCC(=O)F + NCCN; broken C-N in NCCNC(=O)CN 97.4, F-H in hydrogen fluoride (F) 136.3; formed C-F in NCC(=O)F 120.9, N-H in NCCN 99.4; ΔH 233.7 - 220.3 = 13.4 kcal/mol

NCCNC(=O)COC(F)(F)F + bromine (BrBr) → NCBr + O=C(COC(F)(F)F)NCBr; broken C-C in NCCNC(=O)COC(F)(F)F 78.1, Br-Br in bromine (BrBr) 46.0; formed C-Br in NCBr 68.1, C-Br in O=C(COC(F)(F)F)NCBr 63.8; ΔH 124.1 - 131.9 = -7.8 kcal/mol

NCCNC(=O)COO + hydrogen ([H][H]) → CCNC(=O)COO + ammonia (N); broken C-N in NCCNC(=O)COO 87.8, H-H in hydrogen ([H][H]) 104.1; formed C-H in CCNC(=O)COO 101.9, N-H in ammonia (N) 107.2; ΔH 191.9 - 209.1 = -17.2 kcal/mol

NCCNC(=O)CO[N+](=O)[O-] + hydrogen ([H][H]) → methyl nitrate (CO[N+](=O)[O-]) + NCCNC=O; broken C-C in NCCNC(=O)CO[N+](=O)[O-] 86.8, H-H in hydrogen ([H][H]) 104.1; formed C-H in methyl nitrate (CO[N+](=O)[O-]) 100.2, C-H in NCCNC=O 94.1; ΔH 190.9 - 194.3 = -3.4 kcal/mol